Enthalpies of isomers, computed (isolated molecules, 298.15 K):

C16H23N3O3 (±1.3 kJ/mol):

isomer: enthalpy above the lowest of these (kJ/mol)
O=C(CO/N=C/c1cnoc1)[C@H]1CCCC[C@@H]2CNCC[C@@H]21: 0
O=C(CO/N=C/c1cnoc1)[C@H]1CCCC[C@H]2CNCC[C@H]21: 3
O=C(CO/N=C/c1cnoc1)[C@H]1CCCC[C@H]2CNCC[C@@H]21: 5
O=C(CO/N=C/c1cnoc1)[C@H]1CCCC[C@@H]2CNCC[C@H]21: 9

C16H18N2O2S (±4 kJ/mol):

ON[C@H]1CS[C@@H](O)N(/C=C/c2cccc3ccccc23)C1: 200
C=C[C@H]1C[C@@H](C#N)C[C@H](C(=O)Nc2ccccc2OC)S1: 59
C(#Cn1cccc1)Cc1occc1CS[C@H]1CNCOC1: 338
Cc1ccccc1NS(=O)(=O)[C@H]1NCCc2ccccc21: 0